Conformers, computed (gas phase, atoms numbered as in the SMILES, hydrogens last, ±0.4 kJ/mol)

C=C(C)C1=C[C@@H]1C1CCC1:

{"conformer": "1", "shape": "C1-C2-C4-C5 179°; C5-C6-C7-C8 98°", "relative_energy_kj_per_mol": 0.0}
{"conformer": "2", "shape": "C1-C2-C4-C5 -178°; C5-C6-C7-C8 -46°", "relative_energy_kj_per_mol": 0.6}
{"conformer": "3", "shape": "C1-C2-C4-C5 180°; C5-C6-C7-C8 -24°", "relative_energy_kj_per_mol": 1.0}
{"conformer": "4", "shape": "C1-C2-C4-C5 -1°; C5-C6-C7-C8 -158°", "relative_energy_kj_per_mol": 9.6}
{"conformer": "5", "shape": "C1-C2-C4-C5 -8°; C5-C6-C7-C8 -23°", "relative_energy_kj_per_mol": 10.4}

NN[C@@H]1OC[C@@H]([N+](=O)[O-])O1:

{"conformer": "1", "shape": "H11-N1-N2-C3 -36°; N1-N2-C3-O4 45°; C5-C6-N7-O8 97°", "relative_energy_kj_per_mol": 0.0}
{"conformer": "2", "shape": "H11-N1-N2-C3 -149°; N1-N2-C3-O4 65°; C5-C6-N7-O8 97°", "relative_energy_kj_per_mol": 0.3}
{"conformer": "3", "shape": "H11-N1-N2-C3 147°; N1-N2-C3-O4 47°; C5-C6-N7-O8 97°", "relative_energy_kj_per_mol": 0.9}
{"conformer": "4", "shape": "H11-N1-N2-C3 36°; N1-N2-C3-O4 -174°; C5-C6-N7-O8 100°", "relative_energy_kj_per_mol": 7.8}
{"conformer": "5", "shape": "H11-N1-N2-C3 155°; N1-N2-C3-O4 -174°; C5-C6-N7-O8 101°", "relative_energy_kj_per_mol": 8.6}